# Reaction thermochemistry, calculated (isolated molecules, 298.15 K, ±1.8 to 4 kJ/mol)

{"reaction": "C#CCC(C[Si](C)(C)C)N=O + C = C#CCC(C)N=O + C[Si](C)(C)C", "heat_of_reaction_kj_per_mol": 1, "gibbs_energy_of_reaction_kj_per_mol": -4}
{"reaction": "C#CCC(C[Si](C)(C)C)N=O + [H][H] = C=CCC(C[Si](C)(C)C)N=O", "heat_of_reaction_kj_per_mol": -168, "gibbs_energy_of_reaction_kj_per_mol": -129}
{"reaction": "C#CCC(C[Si](C)(C)C)N=O + C = C#CCC + C[Si](C)(C)CCN=O", "heat_of_reaction_kj_per_mol": 17, "gibbs_energy_of_reaction_kj_per_mol": 6}
{"reaction": "C#CCC(C[Si](C)(C)C)N=O + ClCl = C#CCC(N=O)C(Cl)[Si](C)(C)C + Cl", "heat_of_reaction_kj_per_mol": -122, "gibbs_energy_of_reaction_kj_per_mol": -117}
{"reaction": "C#CCC(C[Si](C)(C)C)N=O + ClCl = C#CCC(C[Si](C)(C)CCl)N=O + Cl", "heat_of_reaction_kj_per_mol": -107, "gibbs_energy_of_reaction_kj_per_mol": -104}
{"reaction": "CC(=O)Oc1cccc(C(C)(C)C)c1 + ClCl = CC(=O)Oc1ccc(Cl)c(C(C)(C)C)c1 + Cl", "heat_of_reaction_kj_per_mol": -107, "gibbs_energy_of_reaction_kj_per_mol": -104}
{"reaction": "CC(=O)Oc1cccc(C(C)(C)C)c1 + C = CC + CC(=O)Oc1cccc(C(C)C)c1", "heat_of_reaction_kj_per_mol": 16, "gibbs_energy_of_reaction_kj_per_mol": 8}
{"reaction": "CC(=O)Oc1cccc(C(C)(C)C)c1 + ClCl = CC(=O)Oc1cc(C(C)(C)C)ccc1Cl + Cl", "heat_of_reaction_kj_per_mol": -119, "gibbs_energy_of_reaction_kj_per_mol": -116}
{"reaction": "CC(=O)Oc1cccc(C(C)(C)C)c1 + O[N+](=O)[O-] = CC(=O)Oc1ccc([N+](=O)[O-])c(C(C)(C)C)c1 + O", "heat_of_reaction_kj_per_mol": -98, "gibbs_energy_of_reaction_kj_per_mol": -91}
{"reaction": "CC(=O)Oc1cccc(C(C)(C)C)c1 + ClCl = CC(=O)Oc1cccc(C(C)(C)CCl)c1 + Cl", "heat_of_reaction_kj_per_mol": -119, "gibbs_energy_of_reaction_kj_per_mol": -116}
{"reaction": "CC(=O)Oc1cccc(C(C)(C)C)c1 + C = CC + CC(C)(C)c1cccc(OC=O)c1", "heat_of_reaction_kj_per_mol": 42, "gibbs_energy_of_reaction_kj_per_mol": 41}
{"reaction": "CC(=O)Oc1cccc(C(C)(C)C)c1 + ClCl = CC(C)(C)c1cccc(OC(=O)CCl)c1 + Cl", "heat_of_reaction_kj_per_mol": -96, "gibbs_energy_of_reaction_kj_per_mol": -92}
{"reaction": "CC(=O)Oc1cccc(C(C)(C)C)c1 + O = CC(=O)O + CC(C)(C)c1cccc(O)c1", "heat_of_reaction_kj_per_mol": -8, "gibbs_energy_of_reaction_kj_per_mol": -13}
{"reaction": "Clc1cccc(C=CCCc2ccccc2)c1 + Br = Clc1cccc(C(Br)CCCc2ccccc2)c1", "heat_of_reaction_kj_per_mol": -61, "gibbs_energy_of_reaction_kj_per_mol": -13}
{"reaction": "Clc1cccc(C=CCCc2ccccc2)c1 + C = CC=Cc1cccc(Cl)c1 + CCc1ccccc1", "heat_of_reaction_kj_per_mol": 13, "gibbs_energy_of_reaction_kj_per_mol": -2}
{"reaction": "Clc1cccc(C=CCCc2ccccc2)c1 + ClCl = Clc1cccc(C=CCC(Cl)c2ccccc2)c1 + Cl", "heat_of_reaction_kj_per_mol": -126, "gibbs_energy_of_reaction_kj_per_mol": -123}
{"reaction": "Clc1cccc(C=CCCc2ccccc2)c1 + Cl = Clc1cccc(CC(Cl)CCc2ccccc2)c1", "heat_of_reaction_kj_per_mol": -62, "gibbs_energy_of_reaction_kj_per_mol": -15}
{"reaction": "Clc1cccc(C=CCCc2ccccc2)c1 + ClCl = Clc1cc(Cl)cc(C=CCCc2ccccc2)c1 + Cl", "heat_of_reaction_kj_per_mol": -121, "gibbs_energy_of_reaction_kj_per_mol": -118}
{"reaction": "Clc1cccc(C=CCCc2ccccc2)c1 + C=CC=C = Clc1cccc(C2CC=CCC2CCc2ccccc2)c1", "heat_of_reaction_kj_per_mol": -160, "gibbs_energy_of_reaction_kj_per_mol": -95}
{"reaction": "Clc1cccc(C=CCCc2ccccc2)c1 + C = C=Cc1cccc(Cl)c1 + CCCc1ccccc1", "heat_of_reaction_kj_per_mol": 24, "gibbs_energy_of_reaction_kj_per_mol": 9}
{"reaction": "Clc1cccc(C=CCCc2ccccc2)c1 + ClCl = Clc1ccc(CCC=Cc2cccc(Cl)c2)cc1 + Cl", "heat_of_reaction_kj_per_mol": -124, "gibbs_energy_of_reaction_kj_per_mol": -121}
{"reaction": "O=CCC=CC(=O)CO + NO = O=CCC=CC(CO)=NO + O", "heat_of_reaction_kj_per_mol": -40, "gibbs_energy_of_reaction_kj_per_mol": -35}
{"reaction": "O=CCC=CC(=O)CO + O = O=C(C=CCC(O)O)CO", "heat_of_reaction_kj_per_mol": -36, "gibbs_energy_of_reaction_kj_per_mol": 15}
{"reaction": "O=CCC=CC(=O)CO + [H][H] = O=CCCCC(=O)CO", "heat_of_reaction_kj_per_mol": -117, "gibbs_energy_of_reaction_kj_per_mol": -81}
{"reaction": "O=CCC=CC(=O)CO + [H][H] = O=CCC=CC(O)CO", "heat_of_reaction_kj_per_mol": -57, "gibbs_energy_of_reaction_kj_per_mol": -18}
{"reaction": "O=CCC=CC(=O)CO + O = O=CCC=CC(O)(O)CO", "heat_of_reaction_kj_per_mol": -18, "gibbs_energy_of_reaction_kj_per_mol": 35}
{"reaction": "O=CCC=CC(=O)CO + C#N = N#CC(O)CC=CC(=O)CO", "heat_of_reaction_kj_per_mol": -55, "gibbs_energy_of_reaction_kj_per_mol": -10}
{"reaction": "O=CCC=CC(=O)CO + C = CCO + O=CC=CCC=O", "heat_of_reaction_kj_per_mol": 40, "gibbs_energy_of_reaction_kj_per_mol": 28}
{"reaction": "O=CCC=CC(=O)CO + O = O=CCCC(O)C(=O)CO", "heat_of_reaction_kj_per_mol": -42, "gibbs_energy_of_reaction_kj_per_mol": 4}
{"reaction": "C#CCCCC[N+](=O)[O-] + ClCl = C#CC(Cl)CCC[N+](=O)[O-] + Cl", "heat_of_reaction_kj_per_mol": -110, "gibbs_energy_of_reaction_kj_per_mol": -108}
{"reaction": "C#CCCCC[N+](=O)[O-] + ClCl = C#CCCCC(Cl)[N+](=O)[O-] + Cl", "heat_of_reaction_kj_per_mol": -106, "gibbs_energy_of_reaction_kj_per_mol": -103}
{"reaction": "C#CCCCC[N+](=O)[O-] + C = C#CCCCC + C[N+](=O)[O-]", "heat_of_reaction_kj_per_mol": 23, "gibbs_energy_of_reaction_kj_per_mol": 10}
{"reaction": "C#CCCCC[N+](=O)[O-] + C = C#CCC + CCC[N+](=O)[O-]", "heat_of_reaction_kj_per_mol": 14, "gibbs_energy_of_reaction_kj_per_mol": 3}
{"reaction": "C#CCCCC[N+](=O)[O-] + 3 [H][H] = C#CCCCCN + 2 O", "heat_of_reaction_kj_per_mol": -425, "gibbs_energy_of_reaction_kj_per_mol": -412}
{"reaction": "C#CCCCC[N+](=O)[O-] + [H][H] = C=CCCCC[N+](=O)[O-]", "heat_of_reaction_kj_per_mol": -166, "gibbs_energy_of_reaction_kj_per_mol": -129}
{"reaction": "COCCP + C = CCP + COC", "heat_of_reaction_kj_per_mol": 25, "gibbs_energy_of_reaction_kj_per_mol": 20}
{"reaction": "COCCP + ClCl = COCC(P)Cl + Cl", "heat_of_reaction_kj_per_mol": -114, "gibbs_energy_of_reaction_kj_per_mol": -112}
{"reaction": "COCCP + C = CCOC + CP", "heat_of_reaction_kj_per_mol": 10, "gibbs_energy_of_reaction_kj_per_mol": 2}
{"reaction": "COCCP + ClCl = PCCOCCl + Cl", "heat_of_reaction_kj_per_mol": -135, "gibbs_energy_of_reaction_kj_per_mol": -134}
{"reaction": "O=CN1CC(F)CC1=O + ClCl = O=CN1CC(F)C(Cl)C1=O + Cl", "heat_of_reaction_kj_per_mol": -102, "gibbs_energy_of_reaction_kj_per_mol": -100}
{"reaction": "O=CN1CC(F)CC1=O + OO = O=C(O)N1CC(F)CC1=O + O", "heat_of_reaction_kj_per_mol": -356, "gibbs_energy_of_reaction_kj_per_mol": -347}
{"reaction": "O=CN1CC(F)CC1=O + ClCl = O=CN1C(=O)CC(F)C1Cl + Cl", "heat_of_reaction_kj_per_mol": -121, "gibbs_energy_of_reaction_kj_per_mol": -118}
{"reaction": "CC(=O)Oc1cc(Cl)on1 + O = CC(=O)O + Oc1cc(Cl)on1", "heat_of_reaction_kj_per_mol": -23, "gibbs_energy_of_reaction_kj_per_mol": -28}
{"reaction": "CC(=O)Oc1cc(Cl)on1 + O[N+](=O)[O-] = CC(=O)Oc1noc(Cl)c1[N+](=O)[O-] + O", "heat_of_reaction_kj_per_mol": -87, "gibbs_energy_of_reaction_kj_per_mol": -79}
{"reaction": "CC(=O)Oc1cc(Cl)on1 + ClCl = O=C(CCl)Oc1cc(Cl)on1 + Cl", "heat_of_reaction_kj_per_mol": -92, "gibbs_energy_of_reaction_kj_per_mol": -88}
{"reaction": "CC(=O)Oc1cc(Cl)on1 + C = CC + O=COc1cc(Cl)on1", "heat_of_reaction_kj_per_mol": 46, "gibbs_energy_of_reaction_kj_per_mol": 45}
{"reaction": "CC(=O)Oc1cc(Cl)on1 + ClCl = CC(=O)Oc1noc(Cl)c1Cl + Cl", "heat_of_reaction_kj_per_mol": -97, "gibbs_energy_of_reaction_kj_per_mol": -96}
{"reaction": "O=C(CF)OCBr + Cl = O=C(CF)OCCl + Br", "heat_of_reaction_kj_per_mol": 6, "gibbs_energy_of_reaction_kj_per_mol": 6}
{"reaction": "O=C(CF)OCBr + ClCl = O=C(OCBr)C(F)Cl + Cl", "heat_of_reaction_kj_per_mol": -112, "gibbs_energy_of_reaction_kj_per_mol": -108}
{"reaction": "O=C(CF)OCBr + O = O=C(O)CF + OCBr", "heat_of_reaction_kj_per_mol": 0, "gibbs_energy_of_reaction_kj_per_mol": -5}
{"reaction": "O=C(CF)OCBr + ClCl = O=C(CF)OC(Cl)Br + Cl", "heat_of_reaction_kj_per_mol": -104, "gibbs_energy_of_reaction_kj_per_mol": -102}
{"reaction": "O=C(CF)OCBr + C = CCF + O=COCBr", "heat_of_reaction_kj_per_mol": 21, "gibbs_energy_of_reaction_kj_per_mol": 13}
{"reaction": "O=C(CF)OCBr + N = NCOC(=O)CF + Br", "heat_of_reaction_kj_per_mol": -15, "gibbs_energy_of_reaction_kj_per_mol": -14}
{"reaction": "O=C(CF)OCBr + C = CC(=O)OCBr + CF", "heat_of_reaction_kj_per_mol": 4, "gibbs_energy_of_reaction_kj_per_mol": -4}
{"reaction": "CCc1c[nH]c(Cc2ccccc2)n1 + ClCl = CCc1c[nH]c(Cc2ccc(Cl)cc2)n1 + Cl", "heat_of_reaction_kj_per_mol": -122, "gibbs_energy_of_reaction_kj_per_mol": -119}
{"reaction": "CCc1c[nH]c(Cc2ccccc2)n1 + C = CC + Cc1c[nH]c(Cc2ccccc2)n1", "heat_of_reaction_kj_per_mol": 11, "gibbs_energy_of_reaction_kj_per_mol": 6}
{"reaction": "CCc1c[nH]c(Cc2ccccc2)n1 + O[N+](=O)[O-] = CCc1nc(Cc2ccccc2)[nH]c1[N+](=O)[O-] + O", "heat_of_reaction_kj_per_mol": -129, "gibbs_energy_of_reaction_kj_per_mol": -121}
{"reaction": "CCc1c[nH]c(Cc2ccccc2)n1 + ClCl = CC(Cl)c1c[nH]c(Cc2ccccc2)n1 + Cl", "heat_of_reaction_kj_per_mol": -129, "gibbs_energy_of_reaction_kj_per_mol": -124}
{"reaction": "CCc1c[nH]c(Cc2ccccc2)n1 + ClCl = CCc1c[nH]c(Cc2cccc(Cl)c2)n1 + Cl", "heat_of_reaction_kj_per_mol": -123, "gibbs_energy_of_reaction_kj_per_mol": -120}
{"reaction": "CCc1c[nH]c(Cc2ccccc2)n1 + ClCl = CCc1c[nH]c(C(Cl)c2ccccc2)n1 + Cl", "heat_of_reaction_kj_per_mol": -115, "gibbs_energy_of_reaction_kj_per_mol": -112}
{"reaction": "CCc1c[nH]c(Cc2ccccc2)n1 + O[N+](=O)[O-] = CCc1c[nH]c(Cc2ccc([N+](=O)[O-])cc2)n1 + O", "heat_of_reaction_kj_per_mol": -127, "gibbs_energy_of_reaction_kj_per_mol": -120}
{"reaction": "O=C(C=CCO)c1ccc(C(F)(F)F)cc1 + Cl = O=C(c1ccc(C(F)(F)F)cc1)C(Cl)CCO", "heat_of_reaction_kj_per_mol": -53, "gibbs_energy_of_reaction_kj_per_mol": -6}
{"reaction": "O=C(C=CCO)c1ccc(C(F)(F)F)cc1 + O = OCC=CC(O)(O)c1ccc(C(F)(F)F)cc1", "heat_of_reaction_kj_per_mol": -10, "gibbs_energy_of_reaction_kj_per_mol": 45}
{"reaction": "O=C(C=CCO)c1ccc(C(F)(F)F)cc1 + O = O=C(CC(O)CO)c1ccc(C(F)(F)F)cc1", "heat_of_reaction_kj_per_mol": -57, "gibbs_energy_of_reaction_kj_per_mol": -6}
{"reaction": "O=C(C=CCO)c1ccc(C(F)(F)F)cc1 + [H][H] = O=C(CCCO)c1ccc(C(F)(F)F)cc1", "heat_of_reaction_kj_per_mol": -123, "gibbs_energy_of_reaction_kj_per_mol": -83}
{"reaction": "O=C(C=CCO)c1ccc(C(F)(F)F)cc1 + O = O=C(c1ccc(C(F)(F)F)cc1)C(O)CCO", "heat_of_reaction_kj_per_mol": -45, "gibbs_energy_of_reaction_kj_per_mol": 7}
{"reaction": "O=C(C=CCO)c1ccc(C(F)(F)F)cc1 + ClCl = O=C(C=CCO)c1ccc(C(F)(F)F)cc1Cl + Cl", "heat_of_reaction_kj_per_mol": -106, "gibbs_energy_of_reaction_kj_per_mol": -102}
{"reaction": "O=C(C=CCO)c1ccc(C(F)(F)F)cc1 + C = Cc1ccc(C(F)(F)F)cc1 + O=CC=CCO", "heat_of_reaction_kj_per_mol": 31, "gibbs_energy_of_reaction_kj_per_mol": 18}
{"reaction": "O=C(C=CCO)c1ccc(C(F)(F)F)cc1 + O[N+](=O)[O-] = O=C(C=CCO)c1ccc(C(F)(F)F)c([N+](=O)[O-])c1 + O", "heat_of_reaction_kj_per_mol": -90, "gibbs_energy_of_reaction_kj_per_mol": -82}
{"reaction": "CC(C)(C)C1CCCC(c2ccccc2)C1 + ClCl = CC(C)(C)C1CCC(Cl)C(c2ccccc2)C1 + Cl", "heat_of_reaction_kj_per_mol": -134, "gibbs_energy_of_reaction_kj_per_mol": -131}
{"reaction": "CC(C)(C)C1CCCC(c2ccccc2)C1 + O[N+](=O)[O-] = CC(C)(C)C1CCCC(c2ccccc2[N+](=O)[O-])C1 + O", "heat_of_reaction_kj_per_mol": -118, "gibbs_energy_of_reaction_kj_per_mol": -110}
{"reaction": "CC(C)(C)C1CCCC(c2ccccc2)C1 + ClCl = CC(C)(C)C1(Cl)CCCC(c2ccccc2)C1 + Cl", "heat_of_reaction_kj_per_mol": -134, "gibbs_energy_of_reaction_kj_per_mol": -130}
{"reaction": "CC(C)(C)C1CCCC(c2ccccc2)C1 + C = CC(C)C + CC1CCCC(c2ccccc2)C1", "heat_of_reaction_kj_per_mol": 8, "gibbs_energy_of_reaction_kj_per_mol": -1}
{"reaction": "CC(C)(C)C1CCCC(c2ccccc2)C1 + O[N+](=O)[O-] = CC(C)(C)C1CCCC(c2ccc([N+](=O)[O-])cc2)C1 + O", "heat_of_reaction_kj_per_mol": -131, "gibbs_energy_of_reaction_kj_per_mol": -125}
{"reaction": "CC(C)(C)C1CCCC(c2ccccc2)C1 + ClCl = CC(C)(C)C1CCCC(c2cccc(Cl)c2)C1 + Cl", "heat_of_reaction_kj_per_mol": -125, "gibbs_energy_of_reaction_kj_per_mol": -122}